Tautomeric equilibria (calculated, gas phase, 298.15 K, machine-learned potential, ±0.5 kcal/mol)

tautomer A: tautomer B | ΔH (A to B) (kcal/mol) | ΔG (A to B) (kcal/mol)
OC(Br)=Cc1ccc(F)cc1: O=C(Br)Cc1ccc(F)cc1 | -16.1 | -15.9